Geometry and vibrations, calculated (gas phase, Å, at the energy minimum):

CO[C@@]1(O)CN(C(F)(F)F)[C@@](C)(Cl)[C@H]1C, C8H13ClF3NO2:

Frequencies (harmonic, cm-1): 36, 46, 83, 88, 142, 166, 189, 210, 216, 233, 264, 278, 294, 309, 317, 333, 347, 379, 395, 442, 455, 500, 546, 564, 609, 636, 655, 661, 709, 778, 802, 890, 933, 995, 1015, 1044, 1058, 1105, 1114, 1131, 1147, 1155, 1177, 1187, 1215, 1224, 1228, 1237, 1271, 1301, 1350, 1354, 1364, 1381, 1414, 1423, 1430, 1478, 1492, 1496, 1503, 1505, 1511, 1514, 1522, 3032, 3049, 3054, 3056, 3061, 3106, 3116, 3142, 3155, 3155, 3166, 3175, 3806
Zero-point energy: 137.1 kcal/mol
Entropy at 298.15 K (vibrations below 60 cm^-1 counted as 60): 515.5 J/(mol K)
Rotational constants (GHz): 0.766, 0.455, 0.384

28
CO[C@@]1(O)CN(C(F)(F)F)[C@@](C)(Cl)[C@H]1C
C -2.1582 0.9599 -0.5160
H -1.6372 1.6660 2.2188
H -0.0822 1.6134 3.0420
C 0.6325 -0.5722 -3.1035
O -0.6809 -2.0507 -1.0787
C -0.1259 0.6948 1.0824
F 2.9535 0.6789 1.4521
H -1.0605 0.1387 2.9198
H -1.5670 -2.0058 -1.4505
H 1.8405 -0.1323 -0.7444
H -1.6991 1.7274 -1.1299
Cl 0.5235 2.2577 0.3600
C -1.1154 0.0516 0.1010
C 1.1442 -0.7976 -0.2306
H -1.6093 -0.7167 0.7008
F 1.7607 0.1741 3.1646
H 0.4313 -0.0169 -4.0137
F 2.6736 -1.3778 1.9756
H 0.4374 -1.6310 -3.2676
H 1.6807 -0.4357 -2.8321
H 1.5312 -1.8111 -0.2156
C 2.0495 -0.1975 1.9219
C -0.2341 -0.7256 -0.8991
H -2.7577 1.4354 0.2591
H -2.8320 0.3796 -1.1456
C -0.7598 1.0524 2.4089
N 0.8934 -0.3233 1.1343
O -0.2327 -0.0358 -2.1138

CO[C@@]1(O)CN(C(F)(F)F)[C@](C)(Cl)[C@H]1C, C8H13ClF3NO2:

Frequencies (harmonic, cm-1): 52, 62, 74, 112, 154, 173, 178, 205, 246, 254, 268, 271, 292, 309, 317, 333, 348, 363, 364, 430, 467, 493, 518, 581, 597, 623, 645, 684, 732, 777, 806, 872, 916, 997, 1015, 1045, 1081, 1097, 1112, 1128, 1146, 1158, 1172, 1184, 1196, 1211, 1231, 1244, 1295, 1298, 1332, 1353, 1379, 1399, 1408, 1419, 1433, 1476, 1493, 1498, 1508, 1512, 1515, 1518, 1537, 3032, 3046, 3046, 3063, 3083, 3107, 3112, 3147, 3148, 3151, 3151, 3171, 3818
Zero-point energy: 137.2 kcal/mol
Entropy at 298.15 K (vibrations below 60 cm^-1 counted as 60): 513.3 J/(mol K)
Rotational constants (GHz): 0.727, 0.490, 0.377

28
CO[C@@]1(O)CN(C(F)(F)F)[C@](C)(Cl)[C@H]1C
F -3.1174 -0.2835 1.4166
F -2.7225 1.8123 1.0640
C 2.0688 0.8297 -1.1334
C 0.8288 -2.1622 1.5847
C -2.6331 0.5997 0.5318
N -1.3151 0.2729 0.2113
C -0.3702 1.2338 -0.3402
H 2.5009 0.8864 -0.1383
H -0.5508 2.6842 1.2341
C 0.6376 0.3366 -1.0990
Cl -1.1337 2.3449 -1.5786
H 0.7333 1.4808 1.4602
F -3.4806 0.5620 -0.5136
H 2.1181 1.8120 -1.6011
H 0.7932 -3.1034 1.0366
C 0.4253 -1.0480 -0.4859
H 0.2660 0.2475 -2.1194
H 1.7469 -2.0885 -1.4112
O 0.7903 -2.1120 -1.3181
C 0.2279 2.1170 0.7354
H -0.1187 -1.9969 2.0991
H -1.5485 -1.2272 -1.2956
O 1.1352 -1.0764 0.7212
H 1.6260 -2.2019 2.3202
H 0.9400 2.8122 0.2985
C -1.0858 -1.0652 -0.3190
H -1.4412 -1.8211 0.3739
H 2.6790 0.1544 -1.7342

CO[C@]1(O)CN[C@H](B(O)O)NC1, C5H13BN2O4:

Frequencies (harmonic, cm-1): 65, 77, 90, 133, 164, 203, 220, 256, 348, 352, 359, 422, 446, 454, 487, 496, 534, 541, 602, 634, 672, 718, 767, 817, 849, 877, 948, 971, 1000, 1016, 1031, 1057, 1076, 1119, 1148, 1150, 1176, 1184, 1188, 1228, 1264, 1274, 1307, 1324, 1370, 1383, 1399, 1417, 1454, 1473, 1481, 1486, 1507, 1510, 1512, 1522, 2997, 3023, 3029, 3040, 3106, 3110, 3118, 3151, 3518, 3529, 3727, 3763, 3853
Zero-point energy: 132.3 kcal/mol
Entropy at 298.15 K (vibrations below 60 cm^-1 counted as 60): 448.0 J/(mol K)
Rotational constants (GHz): 1.735, 0.599, 0.574

25
CO[C@]1(O)CN[C@H](B(O)O)NC1
H 0.9583 -0.4982 -1.1175
B -1.1090 1.2397 -1.9616
C 1.1138 0.0131 -0.1639
H -0.8900 2.6769 -0.3482
N -1.4575 0.9240 0.6042
H 2.0805 -1.9490 2.3030
H 2.1712 -0.0379 0.0877
C 1.8121 -2.4387 1.3686
N 0.7425 1.4231 -0.3052
H -0.1414 0.5606 2.2884
H -1.7900 -1.0204 1.3244
O -2.3975 0.8963 -2.2270
O 0.5067 -2.0642 0.9562
O -0.1955 1.3367 -2.9604
C -0.6976 1.6052 -0.4636
H -2.4463 1.0949 0.4712
H 2.5579 -2.2090 0.6053
O 0.5477 -0.1050 2.1638
H -2.5492 0.7529 -3.1638
H 1.0546 1.9131 0.5241
C -1.1946 -0.5117 0.5683
H -1.3929 -0.9709 -0.4078
H 1.7845 -3.5136 1.5174
H 0.6556 1.5721 -2.5710
C 0.2762 -0.6902 0.9074

CO[C@@]1(O)NC[C@@H](Cc2ccns2)[C@@H]1NC(C)=O, C11H17N3O3S:

Frequencies (harmonic, cm-1): 29, 34, 55, 70, 78, 87, 95, 122, 141, 150, 198, 224, 237, 247, 294, 299, 311, 339, 375, 393, 440, 470, 492, 513, 541, 582, 602, 609, 621, 633, 650, 667, 703, 770, 792, 822, 850, 853, 897, 924, 929, 968, 1007, 1011, 1052, 1060, 1063, 1085, 1094, 1126, 1132, 1157, 1170, 1186, 1193, 1212, 1226, 1230, 1239, 1271, 1279, 1289, 1314, 1329, 1343, 1357, 1382, 1401, 1406, 1430, 1459, 1460, 1476, 1485, 1486, 1496, 1513, 1526, 1531, 1561, 1567, 1734, 2997, 3029, 3032, 3034, 3048, 3079, 3088, 3092, 3110, 3123, 3153, 3162, 3200, 3234, 3570, 3644, 3823
Zero-point energy: 179.9 kcal/mol
Entropy at 298.15 K (vibrations below 60 cm^-1 counted as 60): 576.8 J/(mol K)
Rotational constants (GHz): 0.647, 0.293, 0.238

35
CO[C@@]1(O)NC[C@@H](Cc2ccns2)[C@@H]1NC(C)=O
N 2.3881 2.0110 0.0197
H -4.1636 -2.0096 -1.5484
C -0.4790 0.9177 -2.1007
H -1.6494 -1.7453 -2.3514
H 2.1864 -0.7812 2.8085
O -0.2006 -2.3681 0.0416
H 3.3822 1.9004 -0.1174
C -1.8229 0.3392 -1.7800
H -2.7572 -1.7585 1.2209
H 2.0770 -1.7496 1.3130
H 2.1290 1.4379 -2.0218
H 1.1708 -0.5600 -0.5185
S -3.1039 1.2366 -1.0854
H -0.6009 1.7616 -2.7844
H -1.8248 -1.3131 2.6543
O 1.3513 1.4394 2.0451
H -0.2894 2.0969 -0.3033
H -0.6361 0.3201 1.6247
C -1.8185 -1.9215 1.7517
H -1.7450 -2.9725 2.0125
C 0.3076 1.3842 -0.8804
N -4.1768 -0.0139 -1.0198
C -0.6841 -1.5660 0.8263
C 0.7602 0.2665 0.0630
O 2.9973 0.1066 1.1155
H 0.0991 0.1582 -2.6309
C 2.6932 -1.0524 1.8832
C 1.6377 2.0302 -1.2413
C 1.9048 0.9341 0.8494
H 1.5210 3.0486 -1.6087
N -0.2714 -0.2750 0.9016
C -2.2591 -0.9469 -1.9591
H 3.6454 -1.5201 2.1118
H 1.8278 2.2550 2.2224
C -3.5958 -1.0904 -1.5136

CO[C@@]1(O)NC[C@@H](Cc2ccns2)[C@H]1NC(C)=O, C11H17N3O3S:

Frequencies (harmonic, cm-1): 22, 31, 45, 56, 71, 82, 104, 113, 125, 152, 196, 214, 234, 278, 301, 314, 334, 341, 408, 452, 461, 482, 536, 551, 579, 599, 609, 632, 642, 663, 690, 693, 751, 773, 789, 815, 834, 855, 868, 925, 939, 973, 984, 1016, 1045, 1057, 1062, 1068, 1102, 1103, 1116, 1152, 1162, 1184, 1186, 1215, 1224, 1245, 1249, 1272, 1279, 1293, 1320, 1347, 1351, 1363, 1388, 1400, 1411, 1451, 1458, 1464, 1474, 1480, 1492, 1495, 1498, 1530, 1534, 1549, 1565, 1728, 3005, 3034, 3035, 3059, 3070, 3079, 3101, 3108, 3109, 3141, 3147, 3156, 3201, 3224, 3568, 3636, 3653
Zero-point energy: 180.4 kcal/mol
Entropy at 298.15 K (vibrations below 60 cm^-1 counted as 60): 576.4 J/(mol K)
Rotational constants (GHz): 0.723, 0.216, 0.190

35
CO[C@@]1(O)NC[C@@H](Cc2ccns2)[C@H]1NC(C)=O
H 1.3397 -1.7402 -0.8594
C 1.5860 0.1114 0.1475
H -0.8701 -2.1888 -0.0544
H -0.3301 -1.3079 2.4095
O 2.9549 -0.1210 0.0134
N -4.4798 -1.4165 2.5979
H -0.2506 0.5955 -4.2855
H -2.0770 0.8807 2.9382
C -0.4347 -1.2285 0.2235
H 2.9355 2.3437 0.5254
O 2.4776 -0.3556 -2.7370
C 0.7229 -0.8542 -0.7035
C -2.5784 -0.4480 1.3003
H 0.8889 -2.2712 1.5595
H 3.1194 -0.1806 -0.9422
N 0.3425 -0.3548 -2.0006
S -3.8009 -1.6270 1.1125
H -4.1258 -0.2098 4.2347
C -2.7186 0.1061 2.5468
C 0.8319 0.5954 -4.1824
C 0.3264 -1.3316 1.5417
H 1.4915 2.3615 1.5692
H 1.1933 1.6222 -4.1779
C 1.2992 -0.0742 -2.9193
O 1.2534 1.4162 -0.2579
H -1.0908 0.8124 0.4750
C -3.8088 -0.4777 3.2370
H -2.0244 -0.0958 -0.7101
C -1.5380 -0.1591 0.2663
H 1.2792 0.0859 -5.0312
H 1.5498 3.3756 0.1083
C 1.8496 2.4261 0.5410
H -0.5327 0.1285 -2.0908
N 1.1981 -0.1524 1.5155
H 2.0210 -0.2667 2.0890

CO[C@@]1(O)NC[C@H](Cc2ccns2)[C@@H]1NC(C)=O, C11H17N3O3S:

Frequencies (harmonic, cm-1): 27, 38, 57, 66, 80, 92, 100, 122, 132, 140, 197, 224, 244, 259, 283, 286, 305, 340, 361, 400, 445, 480, 503, 523, 539, 590, 601, 612, 620, 655, 669, 681, 714, 772, 804, 819, 848, 857, 897, 922, 926, 967, 977, 998, 1011, 1049, 1059, 1060, 1085, 1113, 1128, 1164, 1169, 1189, 1199, 1216, 1222, 1238, 1248, 1250, 1263, 1279, 1318, 1324, 1337, 1354, 1376, 1406, 1417, 1434, 1459, 1460, 1477, 1484, 1485, 1494, 1507, 1519, 1530, 1549, 1560, 1740, 3017, 3036, 3036, 3048, 3070, 3089, 3091, 3103, 3111, 3125, 3155, 3160, 3198, 3220, 3563, 3649, 3823
Zero-point energy: 179.9 kcal/mol
Entropy at 298.15 K (vibrations below 60 cm^-1 counted as 60): 576.4 J/(mol K)
Rotational constants (GHz): 0.644, 0.299, 0.255

35
CO[C@@]1(O)NC[C@H](Cc2ccns2)[C@@H]1NC(C)=O
H 3.2770 -0.5746 1.2948
C -0.6432 -0.3691 2.0411
N -3.4809 2.2943 0.7308
N 1.4678 -1.2506 -2.1651
H -0.0208 -2.7839 -2.1187
H -0.0716 1.5023 2.9802
H 3.8120 -2.2709 1.2850
C -1.5166 2.6674 -0.4602
H -0.6714 3.2438 -0.8046
O -1.1578 -1.4668 2.1776
O 2.6723 -1.7652 -0.2961
H 2.1347 -1.8760 1.7100
H 0.5130 0.8565 0.8621
H -1.5207 0.4198 -2.6973
O 2.1287 0.4476 -0.6742
H -1.8091 1.2505 2.7516
H -0.0327 1.0175 -1.9894
C -0.9672 0.5059 -1.7591
C 2.9829 -1.6011 1.0815
C -2.5206 3.1425 0.4173
H 0.2453 -2.0076 0.3235
N 0.1611 -0.0763 0.9832
H -1.6111 -1.4066 -0.9887
H 2.1422 -1.9508 -2.4394
H -0.9594 0.3536 4.0118
C -0.6769 -0.9149 -1.2634
H 2.6741 0.6121 -1.4483
C -1.7585 1.3657 -0.8219
C 0.3259 -1.0053 -0.0971
C 0.0796 -1.7134 -2.3200
H -0.2753 -1.5176 -3.3307
C 1.6948 -0.8926 -0.7879
H -2.5533 4.1352 0.8440
C -0.8687 0.7621 3.0101
S -3.1955 0.8663 -0.0426